Calculated reaction enthalpies from bond strengths (gas phase, 298.15 K, bond dissociation enthalpies in kJ/mol, ±1.7 kJ/mol):

N=CCCO + N -> N=CCC(N)O + [H][H]; broken C-H in N=CCCO 395.8, N-H in N 448.6; formed C-N in N=CCC(N)O 370.2, H-H in [H][H] 435.4; ΔH 844.4 - 805.6 = 38.8 kJ/mol

N=CCN + Br -> NCBr + C=N; broken C-C in N=CCN 345.5, Br-H in Br 364.7; formed C-Br in NCBr 285.1, C-H in C=N 401.1; ΔH 710.2 - 686.2 = 24.0 kJ/mol

N=CCl + OO -> O + ON=CCl; broken H-N in N=CCl 401.3, O-O in OO 209.5; formed H-O in O 496.4, N-O in ON=CCl 265.3; ΔH 610.8 - 761.7 = -150.9 kJ/mol

C#CC=NCCO + [H][H] -> C#C + C=NCCO; broken C-C in C#CC=NCCO 518.5, H-H in [H][H] 435.4; formed C-H in C#C 557.2, C-H in C=NCCO 408.3; ΔH 953.9 - 965.5 = -11.6 kJ/mol